Computed conformers (isolated molecules, atoms numbered as in the SMILES, hydrogens last, from a machine-learned potential, ±0.1 kcal/mol)

C#CCC(=O)O[C@H](C)Cc1ccncc1

conformer	shape	ΔE (kcal/mol)
1	C2-C3-C4-O5 -117°; C3-C4-O6-C7 -178°; C4-O6-C7-C8 -158°; O6-C7-C9-C10 -170°; C7-C9-C10-C11 -104°	0.00
2	C2-C3-C4-O5 0°; C3-C4-O6-C7 -180°; C4-O6-C7-C8 -157°; O6-C7-C9-C10 -169°; C7-C9-C10-C11 -104°	0.08
3	C2-C3-C4-O5 -146°; C3-C4-O6-C7 179°; C4-O6-C7-C8 -158°; O6-C7-C9-C10 -171°; C7-C9-C10-C11 -106°	0.17
4	C2-C3-C4-O5 -134°; C3-C4-O6-C7 178°; C4-O6-C7-C8 -157°; O6-C7-C9-C10 64°; C7-C9-C10-C11 -82°	0.20
5	C2-C3-C4-O5 -138°; C3-C4-O6-C7 179°; C4-O6-C7-C8 -83°; O6-C7-C9-C10 65°; C7-C9-C10-C11 -78°	0.25

C#CC[C@H](C)OC(=O)CC1CC1

conformer	shape	ΔE (kcal/mol)
1	C2-C3-C4-C5 58°; C3-C4-O6-C7 -78°; C4-O6-C7-O8 0°; O6-C7-C9-C10 -175°; C7-C9-C10-C11 87°	0.00
2	C2-C3-C4-C5 59°; C3-C4-O6-C7 -76°; C4-O6-C7-O8 -2°; O6-C7-C9-C10 172°; C7-C9-C10-C11 -157°	0.03
3	C2-C3-C4-C5 -64°; C3-C4-O6-C7 -158°; C4-O6-C7-O8 2°; O6-C7-C9-C10 -171°; C7-C9-C10-C11 88°	0.05
4	C2-C3-C4-C5 -65°; C3-C4-O6-C7 -155°; C4-O6-C7-O8 -1°; O6-C7-C9-C10 -66°; C7-C9-C10-C11 -78°	0.12
5	C2-C3-C4-C5 -177°; C3-C4-O6-C7 -152°; C4-O6-C7-O8 -4°; O6-C7-C9-C10 -68°; C7-C9-C10-C11 -147°	0.12

C#CC[C@H](C)OC(=O)CC=O

conformer	shape	ΔE (kcal/mol)
1	C2-C3-C4-C5 -64°; C3-C4-O6-C7 -79°; C4-O6-C7-O8 -5°; O6-C7-C9-C10 -81°; C7-C9-C10-O11 0°	0.00
2	C2-C3-C4-C5 -65°; C3-C4-O6-C7 -82°; C4-O6-C7-O8 0°; O6-C7-C9-C10 -174°; C7-C9-C10-O11 137°	0.30
3	C2-C3-C4-C5 59°; C3-C4-O6-C7 -76°; C4-O6-C7-O8 -1°; O6-C7-C9-C10 174°; C7-C9-C10-O11 -138°	0.31
4	C2-C3-C4-C5 -65°; C3-C4-O6-C7 -157°; C4-O6-C7-O8 1°; O6-C7-C9-C10 -170°; C7-C9-C10-O11 138°	0.42
5	C2-C3-C4-C5 62°; C3-C4-O6-C7 -75°; C4-O6-C7-O8 -2°; O6-C7-C9-C10 -31°; C7-C9-C10-O11 133°	0.59

C#CC[C@H](C)OC(=O)CO

conformer	shape	ΔE (kcal/mol)
1	C2-C3-C4-C5 -65°; C3-C4-O6-C7 -80°; C4-O6-C7-O8 1°; O6-C7-C9-O10 -177°; C7-C9-O10-H20 -4°; hydrogen bond O10-H···O8 2.08 Å	0.00
2	C2-C3-C4-C5 -65°; C3-C4-O6-C7 -156°; C4-O6-C7-O8 1°; O6-C7-C9-O10 -179°; C7-C9-O10-H20 0°; hydrogen bond O10-H···O8 2.08 Å	0.10
3	C2-C3-C4-C5 59°; C3-C4-O6-C7 -76°; C4-O6-C7-O8 -1°; O6-C7-C9-O10 179°; C7-C9-O10-H20 1°; hydrogen bond O10-H···O8 2.08 Å	0.14
4	C2-C3-C4-C5 56°; C3-C4-O6-C7 -154°; C4-O6-C7-O8 2°; O6-C7-C9-O10 -177°; C7-C9-O10-H20 -4°; hydrogen bond O10-H···O8 2.08 Å	0.65
5	C2-C3-C4-C5 179°; C3-C4-O6-C7 -113°; C4-O6-C7-O8 -6°; O6-C7-C9-O10 177°; C7-C9-O10-H20 4°; hydrogen bond O10-H···O8 2.08 Å	0.75